# Conformers of CO[C@H]1C[C@H](NOP(C)C)C[C@H]1[C@](C)(Cl)[C@@H](F)Br, computed (gas phase, atoms numbered as in the SMILES, hydrogens last, ±0.1 kcal/mol)

| conformer | shape | energy above the lowest (kcal/mol) |
| --- | --- | --- |
| 1 | C1-O2-C3-C4 77°; C4-C5-N6-O7 58°; C5-N6-O7-P8 124°; N6-O7-P8-C9 53°; C11-C12-C13-C14 52° | 0.00 |
| 2 | C1-O2-C3-C4 78°; C4-C5-N6-O7 73°; C5-N6-O7-P8 -120°; N6-O7-P8-C9 -83°; C11-C12-C13-C14 172° | 0.94 |
| 3 | C1-O2-C3-C4 139°; C4-C5-N6-O7 77°; C5-N6-O7-P8 -145°; N6-O7-P8-C9 51°; C11-C12-C13-C14 64° | 0.96 |
| 4 | C1-O2-C3-C4 77°; C4-C5-N6-O7 54°; C5-N6-O7-P8 112°; N6-O7-P8-C9 -177°; C11-C12-C13-C14 172° | 1.81 |
| 5 | C1-O2-C3-C4 67°; C4-C5-N6-O7 -50°; C5-N6-O7-P8 -143°; N6-O7-P8-C9 -51°; C11-C12-C13-C14 -171° | 2.27 |